# Deprotonation enthalpies (computed, gas phase, 298.15 K, from a machine-learned potential, ±2 kJ/mol)

## CSC1CNC2CCCC21N(C)C

| ion formed | atom | deprotonation enthalpy (kJ/mol) |
| --- | --- | --- |
| CSC1C[N-]C2CCCC21N(C)C | N | 1599 |

## CSC1CNCOC1

| ion formed | atom | deprotonation enthalpy (kJ/mol) |
| --- | --- | --- |
| CSC1C[N-]COC1 | N | 1582 |

## CSC1Cc2c(Sc3cncc(B(O)O)n3)cc(O)cc21

| ion formed | atom | deprotonation enthalpy (kJ/mol) |
| --- | --- | --- |
| CSC1Cc2c(Sc3cncc(B(O)O)n3)cc([O-])cc21 | O | 1405 |
| CSC1Cc2c(Sc3cncc(B([O-])O)n3)cc(O)cc21 | O | 1457 |

## CSC1NC1P(C)CF

| ion formed | atom | deprotonation enthalpy (kJ/mol) |
| --- | --- | --- |
| CSC1[N-]C1P(C)CF | N | 1527 |

## CSC1NCCC1CN

| ion formed | atom | deprotonation enthalpy (kJ/mol) |
| --- | --- | --- |
| CSC1NCCC1C[NH-] | N | 1624 |

## CSC1NCCC1N

| ion formed | atom | deprotonation enthalpy (kJ/mol) |
| --- | --- | --- |
| CSC1NCCC1[NH-] | N | 1618 |